Calculated torsional energies (gas phase, the rest relaxed at each angle, atoms numbered as in the SMILES, hydrogens last, from a machine-learned potential, ±0.1 kcal/mol)

NCc1cc[nH]n1

N1-C2-C3-C4 angle (degrees)	energy (kcal/mol)
0	0.9
30	0.7
60	0.2
90	0.0
120	0.1
150	0.1
180	0.0
210	0.1
240	0.1
270	0.0
300	0.2
330	0.7

C[S@@](=O)[C@@H]1C=N1

C1-S2-C4-C5 angle (degrees)	energy (kcal/mol)
0	3.2
30	2.2
60	2.3
90	1.7
120	0.4
150	0.4
180	1.3
210	1.3
240	0.1
270	0.6
300	2.8
330	3.9

CC(=O)[C@@H]1COC(=O)[C@@H]1C1CCC1

C1-C2-C4-C5 angle (degrees)	energy (kcal/mol)
0	1.9
30	0.4
60	0.6
90	2.6
120	3.6
150	3.9
180	2.4
210	1.1
240	1.1
270	1.0
300	2.7
330	3.3

C/C=C/C=N/[Si](C)(C)C

C4-N5-Si6-C7 angle (degrees)	energy (kcal/mol)
0	0.0
30	0.7
60	1.4
90	0.7
120	0.0
150	0.6
180	1.4
210	0.6
240	0.0
270	0.7
300	1.4
330	0.7